Calculated geometry (isolated molecules, Å, at the energy minimum)

**O=C(/C=C/F)OCc1ccc([N+](=O)[O-])cc1, C10H8FNO4**

Rotational constants (GHz): 1.099, 0.205, 0.194

24
O=C(/C=C/F)OCc1ccc([N+](=O)[O-])cc1
O 1.38 -0.82 2.08
C 0.25 -0.57 2.43
C -0.13 0.22 3.61
C 0.83 0.72 4.37
F 0.56 1.44 5.45
O -0.84 -1.00 1.78
C -0.59 -1.77 0.58
C -0.37 -0.87 -0.60
C -1.46 -0.34 -1.28
C -1.29 0.50 -2.37
C 0.01 0.80 -2.76
N 0.21 1.70 -3.91
O -0.78 2.14 -4.46
O 1.36 1.94 -4.24
C 1.12 0.30 -2.11
C 0.92 -0.55 -1.02
H -1.17 0.37 3.83
H 1.89 0.60 4.19
H 0.27 -2.41 0.75
H -1.49 -2.36 0.45
H -2.46 -0.59 -0.96
H -2.12 0.92 -2.91
H 2.11 0.56 -2.45
H 1.77 -0.94 -0.48

**OB(O)[C@H]1C[C@H]2[C@@H](S)CO[C@@H]2C1, C7H13BO3S**

Rotational constants (GHz): 1.355, 0.510, 0.439

25
OB(O)[C@H]1C[C@H]2[C@@H](S)CO[C@@H]2C1
O 2.36 1.81 1.10
B 1.10 2.28 0.91
O 0.96 3.60 0.58
C -0.12 1.29 1.01
C -0.62 0.94 -0.45
C -0.90 -0.54 -0.33
C -0.90 -1.61 -1.42
S 0.22 -1.29 -2.82
C -0.34 -2.84 -0.63
O 0.01 -2.39 0.69
C 0.25 -1.01 0.53
C 0.20 -0.08 1.71
H 3.02 2.49 0.96
H 0.05 3.87 0.47
H -0.94 1.78 1.55
H 0.16 1.12 -1.19
H -1.49 1.53 -0.73
H -1.80 -0.69 0.26
H -1.89 -1.81 -1.82
H -0.50 -0.31 -3.38
H 0.54 -3.24 -1.13
H -1.08 -3.63 -0.52
H 1.19 -0.85 -0.02
H 1.12 -0.04 2.28
H -0.61 -0.37 2.38

**C=CC[C@](O)(OC)[N+](=O)[O-], C5H9NO4**

Rotational constants (GHz): 2.027, 1.105, 0.972

19
C=CC[C@](O)(OC)[N+](=O)[O-]
C 2.09 -0.34 -2.13
C 1.46 -0.99 -1.16
C -0.02 -0.90 -0.93
C -0.36 -0.20 0.36
O 0.20 -0.80 1.46
O -1.72 -0.07 0.43
C -2.22 0.54 1.62
N 0.24 1.26 0.30
O -0.10 1.95 -0.63
O 1.00 1.59 1.21
H 3.16 -0.41 -2.26
H 1.55 0.29 -2.83
H 2.03 -1.60 -0.47
H -0.51 -0.38 -1.75
H -0.46 -1.90 -0.85
H 0.73 -0.12 1.91
H -3.30 0.54 1.53
H -1.92 -0.03 2.50
H -1.87 1.57 1.70